# Tautomeric equilibria (computed, isolated molecules, 298.15 K, machine-learned potential, ±0.016 eV)

tautomer A	tautomer B	ΔH (A to B) (eV)	ΔG (A to B) (eV)
OCCc1nc[nH]n1	OCC=C1NC=NN1	1.174	1.148
OCCc1nc[nH]n1	OCCc1ncn[nH]1	-0.022	-0.021
OCCc1nc[nH]n1	OCC=C1N=CNN1	1.493	1.487
OCCc1nc[nH]n1	OCCc1nnc[nH]1	0.218	0.215